## Computed reaction energies (isolated molecules, 298.15 K, machine-learned potential, ±5 kJ/mol)

reaction: heat of reaction (kJ/mol), Gibbs energy of reaction (kJ/mol), log10 K
CN(C)c1cc2ccc(-c3ccccc3)cc2o1 + O[N+](=O)[O-] = CN(C)c1cc2ccc(-c3ccccc3)c([N+](=O)[O-])c2o1 + O: -99, -94, 16.5